# Conformers (computed, gas phase, atoms numbered as in the SMILES, hydrogens last, machine-learned potential, ±0.004 eV)

## CC(=O)Nc1ccc2c(O)c[nH]c2c1

conformer	shape	relative energy (eV)
1	C1-C2-N4-C5 -179°; C2-N4-C5-C6 179°; C8-C9-O10-H21 -178°	0.000
2	C1-C2-N4-C5 178°; C2-N4-C5-C6 -179°; C8-C9-O10-H21 -2°	0.010
3	C1-C2-N4-C5 176°; C2-N4-C5-C6 4°; C8-C9-O10-H21 -1°	0.082
4	C1-C2-N4-C5 175°; C2-N4-C5-C6 5°; C8-C9-O10-H21 -180°	0.094
5	C1-C2-N4-C5 -2°; C2-N4-C5-C6 -126°; C8-C9-O10-H21 179°	0.130

## CSCC[C@H](C)[N+](=O)[O-]

conformer	shape	relative energy (eV)
1	C1-S2-C3-C4 73°; S2-C3-C4-C5 64°; C3-C4-C5-C6 -179°; C4-C5-N7-O8 -132°	0.000
2	C1-S2-C3-C4 73°; S2-C3-C4-C5 -180°; C3-C4-C5-C6 -180°; C4-C5-N7-O8 -125°	0.002
3	C1-S2-C3-C4 -60°; S2-C3-C4-C5 -54°; C3-C4-C5-C6 -63°; C4-C5-N7-O8 -79°	0.007
4	C1-S2-C3-C4 -171°; S2-C3-C4-C5 68°; C3-C4-C5-C6 -180°; C4-C5-N7-O8 49°	0.011
5	C1-S2-C3-C4 178°; S2-C3-C4-C5 176°; C3-C4-C5-C6 178°; C4-C5-N7-O8 63°	0.022